Calculated enthalpies of isomers of C12H22OSi (isolated molecules, 298.15 K, machine-learned potential, ±0.01 eV):

| isomer | enthalpy above the lowest of these (eV) |
| --- | --- |
| C=C[C@H](O/C=C\[Si](C)(C)C)C1CCC1 | 0.000 |
| C=C[C@H](O/C=C/[Si](C)(C)C)C1CCC1 | 0.020 |